Calculated reaction thermochemistry (gas phase, 298.15 K, machine-learned potential, ±4 kJ/mol)

| reaction | type | heat of reaction (kJ/mol) |
| --- | --- | --- |
| c1cc2c(cc1OC1CCCCCS1)NCC2 + OO ⇌ O=S1CCCCCC1Oc1ccc2c(c1)NCC2 + O | oxidation of the sulfur atom with hydrogen peroxide | -208 |